**Conformers (calculated, gas phase, atoms numbered as in the SMILES, hydrogens last, machine-learned potential, ±0.1 kcal/mol)**

CC(=O)Nc1ccc2nc(S(=O)(=O)C3CCOCC3)ncc2c1:

conformer: shape, energy above the lowest (kcal/mol)
- 1: C1-C2-N4-C5 179°; C2-N4-C5-C6 -177°; N9-C10-S11-O12 30°; C10-S11-C14-C15 175°; S11 on C14 equatorial, 0.00
- 2: C1-C2-N4-C5 177°; C2-N4-C5-C6 -178°; N9-C10-S11-O12 -99°; C10-S11-C14-C15 70°; S11 on C14 equatorial, 0.24
- 3: C1-C2-N4-C5 178°; C2-N4-C5-C6 3°; N9-C10-S11-O12 130°; C10-S11-C14-C15 -168°; S11 on C14 equatorial, 1.09
- 4: C1-C2-N4-C5 178°; C2-N4-C5-C6 -179°; N9-C10-S11-O12 -109°; C10-S11-C14-C15 171°; S11 on C14 axial, 1.38
- 5: C1-C2-N4-C5 179°; C2-N4-C5-C6 -180°; N9-C10-S11-O12 -114°; C10-S11-C14-C15 -156°; S11 on C14 equatorial, 2.02

C=C[C@H](O)/C=C/C(=O)C(C)C:

- 1: C1-C2-C3-O4 -120°; C2-C3-O4-H16 52°; C2-C3-C5-C6 118°; C5-C6-C7-O8 -2°; C6-C7-C9-C10 -71°, 0.00
- 2: C1-C2-C3-O4 117°; C2-C3-O4-H16 -50°; C2-C3-C5-C6 125°; C5-C6-C7-O8 6°; C6-C7-C9-C10 -166°, 0.75
- 3: C1-C2-C3-O4 -121°; C2-C3-O4-H16 52°; C2-C3-C5-C6 119°; C5-C6-C7-O8 178°; C6-C7-C9-C10 159°, 0.78
- 4: C1-C2-C3-O4 -7°; C2-C3-O4-H16 -57°; C2-C3-C5-C6 131°; C5-C6-C7-O8 1°; C6-C7-C9-C10 -71°, 0.80
- 5: C1-C2-C3-O4 -122°; C2-C3-O4-H16 53°; C2-C3-C5-C6 117°; C5-C6-C7-O8 -1°; C6-C7-C9-C10 62°, 0.88

C=C[C@H](O)/C=C\C(=O)C(C)C:

- 1: C1-C2-C3-O4 -1°; C2-C3-O4-H16 167°; C2-C3-C5-C6 -168°; C5-C6-C7-O8 -18°; C6-C7-C9-C10 -159°; hydrogen bond O4-H···O8 1.96 Å, 0.00
- 2: C1-C2-C3-O4 -130°; C2-C3-O4-H16 170°; C2-C3-C5-C6 -166°; C5-C6-C7-O8 -21°; C6-C7-C9-C10 167°; hydrogen bond O4-H···O8 1.98 Å, 0.23
- 3: C1-C2-C3-O4 9°; C2-C3-O4-H16 60°; C2-C3-C5-C6 -82°; C5-C6-C7-O8 10°; C6-C7-C9-C10 161°, 0.56
- 4: C1-C2-C3-O4 2°; C2-C3-O4-H16 -68°; C2-C3-C5-C6 81°; C5-C6-C7-O8 11°; C6-C7-C9-C10 161°; hydrogen bond O4-H···O8 1.77 Å, 0.77

COC(=O)[C@H]1CO[C@H](C(=O)OC)C1:

- 1: C1-O2-C3-O4 1°; O2-C3-C5-C6 71°; O7-C8-C9-O10 -29°; C8-C9-O11-C12 177°, 0.00
- 2: C1-O2-C3-O4 0°; O2-C3-C5-C6 130°; O7-C8-C9-O10 -28°; C8-C9-O11-C12 176°, 0.35
- 3: C1-O2-C3-O4 -2°; O2-C3-C5-C6 -107°; O7-C8-C9-O10 -27°; C8-C9-O11-C12 176°, 1.17
- 4: C1-O2-C3-O4 1°; O2-C3-C5-C6 -176°; O7-C8-C9-O10 -85°; C8-C9-O11-C12 -176°, 1.60

C=CCCBc1ccc(C#N)cc1:

- 1: C1-C2-C3-C4 -114°; C2-C3-C4-B5 65°; C3-C4-B5-C6 -147°; C4-B5-C6-C7 -179°, 0.00
- 2: C1-C2-C3-C4 119°; C2-C3-C4-B5 -180°; C3-C4-B5-C6 179°; C4-B5-C6-C7 1°, 0.27
- 3: C1-C2-C3-C4 -119°; C2-C3-C4-B5 -178°; C3-C4-B5-C6 -96°; C4-B5-C6-C7 -3°, 0.57
- 4: C1-C2-C3-C4 -120°; C2-C3-C4-B5 177°; C3-C4-B5-C6 92°; C4-B5-C6-C7 3°, 0.74

C=CC[C@H]1C=C1N:

- 1: C1-C2-C3-C4 3°; C2-C3-C4-C5 -144°; C5-C6-N7-H15 158°, 0.00
- 2: C1-C2-C3-C4 -115°; C2-C3-C4-C5 -147°; C5-C6-N7-H15 -24°, 0.34
- 3: C1-C2-C3-C4 115°; C2-C3-C4-C5 -151°; C5-C6-N7-H15 -26°, 0.45
- 4: C1-C2-C3-C4 119°; C2-C3-C4-C5 84°; C5-C6-N7-H15 26°, 0.47
- 5: C1-C2-C3-C4 -120°; C2-C3-C4-C5 -31°; C5-C6-N7-H15 25°, 0.58